**Reaction enthalpies from bond strengths (computed, isolated molecules, 298.15 K, bond dissociation enthalpies in kcal/mol, ±0.5 kcal/mol)**

CC(C)C(CN)CCN + hydrogen chloride, Cl -> NCl + CC(C)C(C)CCN
Broken: N-C in CC(C)C(CN)CCN 84.3, Cl-H in hydrogen chloride, Cl 103.0
Formed: N-Cl in NCl 61.3, C-H in CC(C)C(C)CCN 100.9
ΔH = 187.3 - 162.2 = 25.1 kcal/mol

CC(C)CC(Br)CN + chlorine, ClCl -> CC(C)Cl + NCC(Br)CCl
Broken: C-C in CC(C)CC(Br)CN 86.0, Cl-Cl in chlorine, ClCl 57.8
Formed: C-Cl in CC(C)Cl 85.3, C-Cl in NCC(Br)CCl 82.1
ΔH = 143.8 - 167.4 = -23.6 kcal/mol

CC(CN)B(O)O + chloromethane, CCl -> CB(O)O + CC(Cl)CN
Broken: B-C in CC(CN)B(O)O 105.3, C-Cl in chloromethane, CCl 83.6
Formed: B-C in CB(O)O 105.3, C-Cl in CC(Cl)CN 86.8
ΔH = 188.9 - 192.1 = -3.2 kcal/mol